Calculated reaction energies (isolated molecules, 298.15 K, ±2 kJ/mol):

{"reaction": "OCC(F)(F)F + Cl = FC(F)(F)CCl + O", "type": "reverse of the exchange of chlorine for hydroxyl", "delta_h_kj_per_mol": -13}
{"reaction": "CC(F)(F)F + CCl = FC(F)(F)CCl + C", "type": "reverse of the exchange of groups with methane", "delta_h_kj_per_mol": 10}
{"reaction": "CCCl + FC(F)F = FC(F)(F)CCl + C", "type": "reverse of the exchange of groups with methane", "delta_h_kj_per_mol": -16}
{"reaction": "FC(F)(F)C(Cl)Cl + Cl = FC(F)(F)CCl + ClCl", "type": "reverse of the chlorination of a saturated carbon", "delta_h_kj_per_mol": 93}
{"reaction": "[SiH3]C(Cl)Cl + Cl = [SiH3]CCl + ClCl", "type": "reverse of the chlorination of a saturated carbon", "delta_h_kj_per_mol": 106}
{"reaction": "OC[SiH3] + Cl = [SiH3]CCl + O", "type": "reverse of the exchange of chlorine for hydroxyl", "delta_h_kj_per_mol": -38}
{"reaction": "CC(C)CCBr = BrCCC1CC1 + [H][H]", "type": "reverse of the opening of the three-membered ring with hydrogen", "delta_h_kj_per_mol": 157}
{"reaction": "ClC(CBr)C1CC1 + Cl = BrCCC1CC1 + ClCl", "type": "reverse of the chlorination of a saturated carbon", "delta_h_kj_per_mol": 127}
{"reaction": "C=CC1CC1 + Br = BrCCC1CC1", "type": "reverse of the loss of hydrogen bromide", "delta_h_kj_per_mol": -72}
{"reaction": "ClC(Br)CC1CC1 + Cl = BrCCC1CC1 + ClCl", "type": "reverse of the chlorination of a saturated carbon", "delta_h_kj_per_mol": 113}
{"reaction": "CBr + CCc1cccs1 = BrCCc1cccs1 + C", "type": "reverse of the exchange of groups with methane", "delta_h_kj_per_mol": -18}
{"reaction": "ClCCc1cccs1 + Br = BrCCc1cccs1 + Cl", "type": "reverse of the exchange of bromine for chlorine", "delta_h_kj_per_mol": -9}
{"reaction": "NCCc1cccs1 + Br = BrCCc1cccs1 + N", "type": "reverse of the exchange of bromine for amino", "delta_h_kj_per_mol": -19}
{"reaction": "O=[N+]([O-])c1ccsc1CCBr + O = BrCCc1cccs1 + O[N+](=O)[O-]", "type": "reverse of the nitration of the aromatic ring with nitric acid", "delta_h_kj_per_mol": 123}
{"reaction": "C=CCC = C#CCC + [H][H]", "type": "reverse of the hydrogenation of the C#C bond to C=C", "delta_h_kj_per_mol": 166}
{"reaction": "C#CC(C)Cl + Cl = C#CCC + ClCl", "type": "reverse of the chlorination of a saturated carbon", "delta_h_kj_per_mol": 113}
{"reaction": "C#CCCCl + Cl = C#CCC + ClCl", "type": "reverse of the chlorination of a saturated carbon", "delta_h_kj_per_mol": 117}
{"reaction": "C#C + CCC = C#CCC + C", "type": "reverse of the exchange of groups with methane", "delta_h_kj_per_mol": -30}
{"reaction": "C#CCCC(N)=O = C#CCCC#N + O", "type": "reverse of the addition of water to the C≡N bond", "delta_h_kj_per_mol": 75}
{"reaction": "C#CCC(Cl)C#N + Cl = C#CCCC#N + ClCl", "type": "reverse of the chlorination of a saturated carbon", "delta_h_kj_per_mol": 96}
{"reaction": "C=CCCC#N = C#CCCC#N + [H][H]", "type": "reverse of the hydrogenation of the C#C bond to C=C", "delta_h_kj_per_mol": 171}
{"reaction": "C#CCC + CC#N = C#CCCC#N + C", "type": "reverse of the exchange of groups with methane", "delta_h_kj_per_mol": -3}
{"reaction": "C=CCCC(C)=O = C#CCCC(C)=O + [H][H]", "type": "reverse of the hydrogenation of the C#C bond to C=C", "delta_h_kj_per_mol": 167}
{"reaction": "C#CCCC(C)(O)OC = C#CCCC(C)=O + CO", "type": "reverse of the addition of methanol to the carbonyl group", "delta_h_kj_per_mol": 39}
{"reaction": "C#CCCC(C)O = C#CCCC(C)=O + [H][H]", "type": "reverse of the hydrogenation of the C=O bond", "delta_h_kj_per_mol": 58}
{"reaction": "C#CCCC(C)=NC + O = C#CCCC(C)=O + CN", "type": "reverse of the imine formation with methylamine", "delta_h_kj_per_mol": 2}
{"reaction": "C#CCCCC + CC = C#CCCC(C)C + C", "type": "reverse of the exchange of groups with methane", "delta_h_kj_per_mol": -17}
{"reaction": "C#CCCC(C)CCl + Cl = C#CCCC(C)C + ClCl", "type": "reverse of the chlorination of a saturated carbon", "delta_h_kj_per_mol": 121}
{"reaction": "C=CCCC(C)C = C#CCCC(C)C + [H][H]", "type": "reverse of the hydrogenation of the C#C bond to C=C", "delta_h_kj_per_mol": 166}
{"reaction": "C#CCCC + CCC = C#CCCC(C)C + C", "type": "reverse of the exchange of groups with methane", "delta_h_kj_per_mol": -18}